Calculated enthalpies of homolysis (gas phase, 298.15 K, machine-learned potential, ±0.5 kcal/mol):

Nc1ccc(C(O)C=CCO)cc1:

| bond | radicals formed | enthalpy of homolysis (kcal/mol) |
| --- | --- | --- |
| C-H | Nc1ccc([C](O)C=CCO)cc1 + [H] | 70.4 |
| C-O | Nc1ccc([CH]C=CCO)cc1 + [OH] | 73.5 |
| C-O | [CH2]C=CC(O)c1ccc(N)cc1 + [OH] | 79.5 |
| C-H | Nc1ccc(C(O)C=C[CH]O)cc1 + [H] | 81.0 |
| C-C | Nc1cc[c]cc1 + O[CH]C=CCO | 81.3 |
| C-C | Nc1ccc([CH]O)cc1 + [CH]=CCO | 86.4 |
| N-H | [NH]c1ccc(C(O)C=CCO)cc1 + [H] | 90.7 |
| C-C | [CH]=CC(O)c1ccc(N)cc1 + [CH2]O | 98.4 |
| C-N | [NH2] + OCC=CC(O)c1cc[c]cc1 | 104.6 |
| O-H | Nc1ccc(C(O)C=CC[O])cc1 + [H] | 105.1 |
| O-H | Nc1ccc(C([O])C=CCO)cc1 + [H] | 105.9 |
| C-H | Nc1ccc(C(O)C=[C]CO)cc1 + [H] | 107.0 |
| C-H | Nc1ccc(C(O)[C]=CCO)cc1 + [H] | 107.9 |
| C-H | Nc1c[c]c(C(O)C=CCO)cc1 + [H] | 112.6 |
| C-H | Nc1[c]cc(C(O)C=CCO)cc1 + [H] | 113.3 |

Cc1ccncc1:

| bond | radicals formed | enthalpy of homolysis (kcal/mol) |
| --- | --- | --- |
| C-H | [CH2]c1ccncc1 + [H] | 90.8 |
| C-C | [CH3] + [c]1ccncc1 | 103.3 |
| C-H | Cc1c[c]ncc1 + [H] | 107.2 |
| C-H | Cc1[c]cncc1 + [H] | 113.0 |

CC(=O)NCCCCC1CC1:

| bond | radicals formed | enthalpy of homolysis (kcal/mol) |
| --- | --- | --- |
| C-C | [CH2]NC(C)=O + [CH2]CCC1CC1 | 84.3 |
| C-C | [CH2]CCNC(C)=O + [CH2]C1CC1 | 87.4 |
| C-C | [CH3] + O=[C]NCCCCC1CC1 | 88.4 |
| C-C | [CH2]CNC(C)=O + [CH2]CC1CC1 | 90.9 |
| C-H | CC(=O)N[CH]CCCC1CC1 + [H] | 94.8 |
| C-N | CC([NH])=O + [CH2]CCCC1CC1 | 96.9 |
| C-N | C[C]=O + [NH]CCCCC1CC1 | 97.3 |
| C-H | CC(=O)NCCC[CH]C1CC1 + [H] | 97.4 |
| C-H | CC(=O)NCC[CH]CC1CC1 + [H] | 99.0 |
| C-H | CC(=O)NC[CH]CCC1CC1 + [H] | 99.0 |
| C-C | [CH2]CCCNC(C)=O + [CH]1CC1 | 99.3 |
| C-H | [CH2]C(=O)NCCCCC1CC1 + [H] | 100.0 |
| C-H | CC(=O)NCCCC[C]1CC1 + [H] | 106.2 |
| N-H | CC(=O)[N]CCCCC1CC1 + [H] | 107.4 |
| C-H | CC(=O)NCCCCC1[CH]C1 + [H] | 108.6 |

OC(CC1CC1)C(O)C1CC1:

| bond | radicals formed | enthalpy of homolysis (kcal/mol) |
| --- | --- | --- |
| C-C | O[CH]CC1CC1 + O[CH]C1CC1 | 84.0 |
| C-C | O[CH]C(O)C1CC1 + [CH2]C1CC1 | 84.2 |
| C-H | O[C](C(O)CC1CC1)C1CC1 + [H] | 92.9 |
| C-H | O[C](CC1CC1)C(O)C1CC1 + [H] | 94.8 |
| C-C | O[CH]C(O)CC1CC1 + [CH]1CC1 | 95.7 |
| C-O | OC([CH]C1CC1)CC1CC1 + [OH] | 95.7 |
| C-H | OC([CH]C1CC1)C(O)C1CC1 + [H] | 97.1 |
| C-O | [OH] + OC([CH]CC1CC1)C1CC1 | 98.5 |
| C-C | [CH2]C(O)C(O)C1CC1 + [CH]1CC1 | 99.4 |
| O-H | [O]C(C(O)CC1CC1)C1CC1 + [H] | 105.9 |
| C-H | OC(C[C]1CC1)C(O)C1CC1 + [H] | 106.6 |
| O-H | [O]C(CC1CC1)C(O)C1CC1 + [H] | 106.9 |
| C-H | OC(CC1CC1)C(O)[C]1CC1 + [H] | 107.6 |
| C-H | OC(CC1CC1)C(O)C1[CH]C1 + [H] | 108.8 |
| C-H | OC(CC1[CH]C1)C(O)C1CC1 + [H] | 108.8 |

Nc1c[nH]c(Cc2ccccc2)n1:

| bond | radicals formed | enthalpy of homolysis (kcal/mol) |
| --- | --- | --- |
| C-H | Nc1c[nH]c([CH]c2ccccc2)n1 + [H] | 81.0 |
| N-H | NC1=C[N]C(Cc2ccccc2)=N1 + [H] | 81.4 |
| N-H | [NH]c1c[nH]c(Cc2ccccc2)n1 + [H] | 85.6 |
| C-C | [CH2]c1nc(N)c[nH]1 + [c]1ccccc1 | 89.2 |
| C-C | Nc1c[nH][c]n1 + [CH2]c1ccccc1 | 98.3 |
| C-N | [NH2] + [c]1c[nH]c(Cc2ccccc2)n1 | 108.1 |
| C-H | Nc1[c][nH]c(Cc2ccccc2)n1 + [H] | 111.6 |
| C-H | Nc1c[nH]c(Cc2c[c]ccc2)n1 + [H] | 112.7 |
| C-H | Nc1c[nH]c(Cc2[c]cccc2)n1 + [H] | 112.8 |
| C-H | Nc1c[nH]c(Cc2cc[c]cc2)n1 + [H] | 113.0 |

COCNS(=O)(=O)c1cccc([N+](=O)[O-])c1:

| bond | radicals formed | enthalpy of homolysis (kcal/mol) |
| --- | --- | --- |
| C-N | COCNS(=O)(=O)c1c[c]ccc1 + O=[N+][O-] | 73.0 |
| N-S | COC[NH] + O=[N+]([O-])c1cccc([S](=O)=O)c1 | 76.4 |
| C-S | COCN[S](=O)=O + O=[N+]([O-])c1c[c]ccc1 | 84.6 |
| C-O | [CH3] + [O]CNS(=O)(=O)c1cccc([N+](=O)[O-])c1 | 85.0 |
| C-O | C[O] + [CH2]NS(=O)(=O)c1cccc([N+](=O)[O-])c1 | 85.2 |
| C-N | [CH2]OC + [NH]S(=O)(=O)c1cccc([N+](=O)[O-])c1 | 91.0 |
| C-H | CO[CH]NS(=O)(=O)c1cccc([N+](=O)[O-])c1 + [H] | 94.8 |
| C-H | [CH2]OCNS(=O)(=O)c1cccc([N+](=O)[O-])c1 + [H] | 97.4 |
| N-H | COC[N]S(=O)(=O)c1cccc([N+](=O)[O-])c1 + [H] | 104.0 |
| C-H | COCNS(=O)(=O)c1c[c]cc([N+](=O)[O-])c1 + [H] | 114.0 |
| C-H | COCNS(=O)(=O)c1[c]ccc([N+](=O)[O-])c1 + [H] | 115.4 |
| C-H | COCNS(=O)(=O)c1cc[c]c([N+](=O)[O-])c1 + [H] | 115.9 |
| C-H | COCNS(=O)(=O)c1[c]c([N+](=O)[O-])ccc1 + [H] | 116.7 |

CP(C)(=O)CO:

| bond | radicals formed | enthalpy of homolysis (kcal/mol) |
| --- | --- | --- |
| C-P | C[P](C)=O + [CH2]O | 80.0 |
| C-P | [CH3] + C[P](=O)CO | 87.1 |
| C-H | CP(C)(=O)[CH]O + [H] | 89.2 |
| C-O | [CH2]P(C)(C)=O + [OH] | 92.2 |
| O-H | CP(C)(=O)C[O] + [H] | 101.5 |
| C-H | [CH2]P(C)(=O)CO + [H] | 102.7 |

C#Cc1nccc(C(C)=O)n1:

| bond | radicals formed | enthalpy of homolysis (kcal/mol) |
| --- | --- | --- |
| C-C | C#Cc1nccc([C]=O)n1 + [CH3] | 90.1 |
| C-C | C#Cc1n[c]ccn1 + C[C]=O | 92.4 |
| C-H | C#Cc1nccc(C([CH2])=O)n1 + [H] | 95.3 |
| C-H | C#Cc1n[c]cc(C(C)=O)n1 + [H] | 107.3 |
| C-H | C#Cc1nc[c]c(C(C)=O)n1 + [H] | 116.7 |
| C-C | [C]#C + CC(=O)c1ccn[c]n1 | 133.2 |
| C-H | [C]#Cc1nccc(C(C)=O)n1 + [H] | 134.0 |